Bond lengths and angles (computed, gas phase, atoms numbered as in the SMILES, hydrogens last)

O=C(CC(=O)C(F)F)c1ccc(C(F)(F)F)cc1:

bond     length (Å)
O1=C2    1.214
C2-C3    1.517
C3-C4    1.511
C4=O5    1.203
C4-C6    1.535
C6-F7    1.346
C6-F8    1.360
C2-C9    1.490
C9:C10   1.394
C10:C11  1.389
C11:C12  1.389
C12-C13  1.502
C13-F14  1.335
C13-F15  1.336
C13-F16  1.340
C12:C17  1.393
C17:C18  1.385
C18:C9   1.396

angle       value (degrees)
O1-C2-C3    120.2
O1-C2-C9    121.2
C3-C2-C9    118.6
C2-C3-C4    110.4
C3-C4-O5    123.2
C3-C4-C6    117.3
O5-C4-C6    119.5
C4-C6-F7    109.4
C4-C6-F8    109.5
F7-C6-F8    107.8
C2-C9-C10   122.1
C2-C9-C18   118.1
C10-C9-C18  119.8
C9-C10-C11  120.2

O=C(CC(=O)C(F)F)c1ccc(Cl)cc1:

bond      length (Å)
O1=C2     1.215
C2-C3     1.518
C3-C4     1.510
C4=O5     1.203
C4-C6     1.535
C6-F7     1.359
C6-F8     1.346
C2-C9     1.486
C9:C10    1.395
C10:C11   1.389
C11:C12   1.388
C12-Cl13  1.726
C12:C14   1.392
C14:C15   1.385
C15:C9    1.397

angle       value (degrees)
O1-C2-C3    120.0
O1-C2-C9    121.5
C3-C2-C9    118.5
C2-C3-C4    110.4
C3-C4-O5    123.3
C3-C4-C6    117.5
O5-C4-C6    119.3
C4-C6-F7    109.7
C4-C6-F8    109.3
F7-C6-F8    107.8
C2-C9-C10   122.2
C2-C9-C15   118.3
C10-C9-C15  119.5
C9-C10-C11  120.5

O=C(CC(=O)C1CC1)C1CCC1:

bond     length (Å)
O1=C2    1.212
C2-C3    1.523
C3-C4    1.521
C4=O5    1.213
C4-C6    1.481
C6-C7    1.516
C7-C8    1.484
C2-C9    1.499
C9-C10   1.561
C10-C11  1.544
C11-C12  1.544
C8-C6    1.514
C12-C9   1.537

angle      value (degrees)
O1-C2-C3   121.0
O1-C2-C9   122.9
C3-C2-C9   116.0
C2-C3-C4   109.9
C3-C4-O5   121.4
C3-C4-C6   116.2
O5-C4-C6   122.4
C4-C6-C7   116.4
C4-C6-C8   116.7
C7-C6-C8   58.6
C6-C7-C8   60.6
C7-C8-C6   60.7
C2-C9-C10  115.6
C2-C9-C12  119.1

O=C(CC(=O)C1CCC1)Oc1ccccc1:

bond     length (Å)
O1=C2    1.199
C2-C3    1.504
C3-C4    1.529
C4=O5    1.209
C4-C6    1.500
C6-C7    1.538
C7-C8    1.544
C8-C9    1.543
C2-O10   1.359
O10-C11  1.396
C11:C12  1.386
C12:C13  1.389
C13:C14  1.391
C14:C15  1.390
C15:C16  1.391
C9-C6    1.562
C16:C11  1.384

angle       value (degrees)
O1-C2-C3    125.7
O1-C2-O10   124.4
C3-C2-O10   109.9
C2-C3-C4    112.0
C3-C4-O5    120.3
C3-C4-C6    116.7
O5-C4-C6    123.0
C4-C6-C7    118.8
C4-C6-C9    115.6
C7-C6-C9    88.1
C6-C7-C8    88.6
C7-C8-C9    88.6
C8-C9-C6    87.7
C2-O10-C11  117.6

O=C(CC(=O)[C@@H]1CO1)B(O)O:

bond    length (Å)
O1=C2   1.221
C2-C3   1.510
C3-C4   1.512
C4=O5   1.211
C4-C6   1.495
C6-C7   1.469
C7-O8   1.422
C2-B9   1.604
B9-O10  1.353
B9-O11  1.350
O8-C6   1.425

angle      value (degrees)
O1-C2-C3   120.9
O1-C2-B9   118.4
C3-C2-B9   120.7
C2-C3-C4   109.4
C3-C4-O5   122.5
C3-C4-C6   117.5
O5-C4-C6   120.0
C4-C6-C7   119.9
C4-C6-O8   116.8
C7-C6-O8   58.8
C6-C7-O8   59.1
C7-O8-C6   62.1
C2-B9-O10  119.0
C2-B9-O11  118.3

O=C(CC(=O)[C@@H]1CO1)c1ccc(C(F)(F)F)cc1:

bond     length (Å)
O1=C2    1.215
C2-C3    1.523
C3-C4    1.522
C4=O5    1.211
C4-C6    1.495
C6-C7    1.471
C7-O8    1.424
C2-C9    1.491
C9:C10   1.394
C10:C11  1.391
C11:C12  1.387
C12-C13  1.502
C13-F14  1.337
C13-F15  1.335
C13-F16  1.340
C12:C17  1.394
C17:C18  1.383
O8-C6    1.426
C18:C9   1.398

angle      value (degrees)
O1-C2-C3   119.7
O1-C2-C9   120.8
C3-C2-C9   119.5
C2-C3-C4   110.8
C3-C4-O5   122.1
C3-C4-C6   117.9
O5-C4-C6   120.0
C4-C6-C7   120.3
C4-C6-O8   116.8
C7-C6-O8   58.8
C6-C7-O8   59.0
C7-O8-C6   62.2
C2-C9-C10  122.4
C2-C9-C18  117.7